Calculated enthalpies of homolysis of CC(=O)NCNC(=O)C(F)CC(N)=O (gas phase, 298.15 K, machine-learned potential, ±0.6 kcal/mol)

bond: radicals formed | enthalpy of homolysis (kcal/mol)
- C-C: CC(=O)NCNC(=O)[CH]F + [CH2]C(N)=O | 85.4
- C-C: [CH2]C(F)C(=O)NCNC(C)=O + N[C]=O | 89.8
- C-C: methyl radical, [CH3] + NC(=O)CC(F)C(=O)NCN[C]=O | 90.5
- C-C: CC(=O)NCN[C]=O + NC(=O)C[CH]F | 90.8
- C-H: CC(=O)NCNC(=O)[C](F)CC(N)=O + hydrogen atom, [H] | 92.4
- C-H: CC(=O)N[CH]NC(=O)C(F)CC(N)=O + hydrogen atom, [H] | 93.4
- C-N: CC([NH])=O + [CH2]NC(=O)C(F)CC(N)=O | 93.9
- C-N: [CH2]NC(C)=O + [NH]C(=O)C(F)CC(N)=O | 97.4
- C-H: CC(=O)NCNC(=O)C(F)[CH]C(N)=O + hydrogen atom, [H] | 97.5
- C-H: [CH2]C(=O)NCNC(=O)C(F)CC(N)=O + hydrogen atom, [H] | 98.8
- C-N: acetyl radical, C[C]=O + [NH]CNC(=O)C(F)CC(N)=O | 99.3
- C-N: CC(=O)NCNC(=O)C(F)C[C]=O + amino radical, [NH2] | 100.4
- C-N: CC(=O)NC[NH] + NC(=O)CC(F)[C]=O | 104.1
- C-F: CC(=O)NCNC(=O)[CH]CC(N)=O + fluorine atom, [F] | 105.9
- N-H: CC(=O)[N]CNC(=O)C(F)CC(N)=O + hydrogen atom, [H] | 109.8
- N-H: CC(=O)NCNC(=O)C(F)CC([NH])=O + hydrogen atom, [H] | 112.9
- N-H: CC(=O)NC[N]C(=O)C(F)CC(N)=O + hydrogen atom, [H] | 113.6